Isomers of C10H16N2S2 (computed, gas phase, 298.15 K, ±3 kJ/mol)

isomer: ΔH relative to the lowest isomer listed (kJ/mol)
- CC(C)N(C)CSc1nc2c(s1)CC2: 188
- c1nsc(CSC2CCCCCC2)n1: 0